Computed tautomeric equilibria (gas phase, 298.15 K, machine-learned potential, ±2 kJ/mol):

tautomer A	tautomer B	ΔH (A to B) (kJ/mol)	ΔG (A to B) (kJ/mol)	B at equilibrium (%)
O=[N+]([O-])CS(=O)(=O)NCC(F)(F)F	O=S(=O)(C=[N+]([O-])O)NCC(F)(F)F	48.7	48.6	<1